**Bond dissociation enthalpy by substituent, calculated (gas phase, 298.15 K, ±0.02 eV)**

substituent      molecule           product                      bond dissociation enthalpy (eV)
cyclopropyl      OCCNCC1CC1         [CH2]CO + [NH]CC1CC1         3.692
aminomethyl      NCCNCCO            [NH]CCN + [CH2]CO            3.657
acetoxy          CC(=O)OCNCCO       CC(=O)OC[NH] + [CH2]CO       3.796
benzyl           OCCNCCc1ccccc1     [CH2]CO + [NH]CCc1ccccc1     3.724
trifluoromethyl  OCCNCC(F)(F)F      [CH2]CO + [NH]CC(F)(F)F      3.745
fluoro           OCCNCF             [CH2]CO + [NH]CF             3.812
formyl           O=CCNCCO           [NH]CC=O + [CH2]CO           3.640
methyl           CCNCCO             CC[NH] + [CH2]CO             3.678
bromo            OCCNCBr            [CH2]CO + [NH]CBr            3.867
nitro            O=[N+]([O-])CNCCO  [NH]C[N+](=O)[O-] + [CH2]CO  3.804
mercapto         OCCNCS             [CH2]CO + [NH]CS             3.721
acetyl           CC(=O)CNCCO        CC(=O)C[NH] + [CH2]CO        3.704
carboxy          O=C(O)CNCCO        [NH]CC(=O)O + [CH2]CO        3.713
carbamoyl        NC(=O)CNCCO        [NH]CC(N)=O + [CH2]CO        3.652
H                CNCCO              C[NH] + [CH2]CO              3.674
acetamido        CC(=O)NCNCCO       CC(=O)NC[NH] + [CH2]CO       3.721
ethynyl          C#CCNCCO           C#CC[NH] + [CH2]CO           3.744
isopropyl        CC(C)CNCCO         CC(C)C[NH] + [CH2]CO         3.653
vinyl            C=CCNCCO           C=CC[NH] + [CH2]CO           3.704
methoxycarbonyl  COC(=O)CNCCO       COC(=O)C[NH] + [CH2]CO       3.719

substituent        molecule                    product                             bond dissociation enthalpy (eV)
2-oxopropyl        CC(=O)CCCC(Br)c1ccco1       [CH2]CCC(C)=O + Br[CH]c1ccco1       3.348
H                  CCC(Br)c1ccco1              [CH2]C + Br[CH]c1ccco1              3.316
methoxymethyl      COCCCC(Br)c1ccco1           [CH2]CCOC + Br[CH]c1ccco1           3.350
methyl             CCCC(Br)c1ccco1             [CH2]CC + Br[CH]c1ccco1             3.333
4-methoxyphenyl    COc1ccc(CCC(Br)c2ccco2)cc1  [CH2]Cc1ccc(OC)cc1 + Br[CH]c1ccco1  3.410
dimethylphosphino  CP(C)CCC(Br)c1ccco1         [CH2]CP(C)C + Br[CH]c1ccco1         3.286

substituent    molecule            product                     bond dissociation enthalpy (eV)
H              CN(C)CCCBr          CN(C)CC[CH]Br + [H]         4.305
ethyl          CCC(Br)CCN(C)C      CC[C](Br)CCN(C)C + [H]      4.237
cyano          CN(C)CCC(Br)C#N     CN(C)CC[C](Br)C#N + [H]     3.928
methoxymethyl  COCC(Br)CCN(C)C     COC[C](Br)CCN(C)C + [H]     4.241
hydroxymethyl  CN(C)CCC(Br)CO      CN(C)CC[C](Br)CO + [H]      4.177
formyl         CN(C)CCC(Br)C=O     CN(C)CC[C](Br)C=O + [H]     3.830
carbamoyl      CN(C)CCC(Br)C(N)=O  CN(C)CC[C](Br)C(N)=O + [H]  4.046